Electron affinities of radicals (calculated, isolated molecules, 298.15 K, ±0.4 kcal/mol):

radical	anion	electron affinity (kcal/mol)
C[C](N)S(C)(=O)=O	C[C-](N)S(C)(=O)=O	29.5
[CH2]S(=O)(=O)C(C)N	[CH2-]S(=O)(=O)C(C)N	55.0
NCCCOP([O])(=O)O	NCCCOP(=O)([O-])O	98.8
CC(C)CC[O]	CC(C)CC[O-]	43.0
CSc1nc(C[O])cs1	CSc1nc(C[O-])cs1	52.2